Effects of one substituent, calculated (gas phase, 298.15 K, ±2 kJ/mol)

**Bond dissociation enthalpy**

substituent      molecule                        product                               bond dissociation enthalpy (kJ/mol)
phenyl           c1ccc(-c2cccc(-c3ccccc3)c2)cc1  [c]1c(-c2ccccc2)cccc1-c1ccccc1 + [H]  470.1
H                biphenyl, c1ccc(-c2ccccc2)cc1   [c]1ccccc1-c1ccccc1 + [H]             470.8
tert-butyl       CC(C)(C)c1cccc(-c2ccccc2)c1     CC(C)(C)c1[c]c(-c2ccccc2)ccc1 + [H]   465.0
cyclopropyl      c1ccc(-c2cccc(C3CC3)c2)cc1      [c]1c(-c2ccccc2)cccc1C1CC1 + [H]      468.3
fluoro           Fc1cccc(-c2ccccc2)c1            Fc1[c]c(-c2ccccc2)ccc1 + [H]          481.8
formyl           O=Cc1cccc(-c2ccccc2)c1          O=Cc1[c]c(-c2ccccc2)ccc1 + [H]        474.1
methoxy          COc1cccc(-c2ccccc2)c1           COc1[c]c(-c2ccccc2)ccc1 + [H]         470.5
chloromethyl     ClCc1cccc(-c2ccccc2)c1          ClCc1[c]c(-c2ccccc2)ccc1 + [H]        472.8
cyano            N#Cc1cccc(-c2ccccc2)c1          N#Cc1[c]c(-c2ccccc2)ccc1 + [H]        478.5
methoxycarbonyl  COC(=O)c1cccc(-c2ccccc2)c1      COC(=O)c1[c]c(-c2ccccc2)ccc1 + [H]    474.9
methyl           Cc1cccc(-c2ccccc2)c1            Cc1[c]c(-c2ccccc2)ccc1 + [H]          470.3

substituent      molecule            product                    bond dissociation enthalpy (kJ/mol)
fluoro           CNCF                [CH3] + [NH]CF             355.4
carbamoyl        CNCC(N)=O           [CH3] + [NH]CC(N)=O        340.4
hydroxy          CNCO                [CH3] + [NH]CO             344.3
isopropyl        CNCC(C)C            [CH3] + CC(C)C[NH]         337.9
methyl           CCNC                CC[NH] + [CH3]             339.8
chloro           CNCCl               [CH3] + [NH]CCl            360.0
ethyl            CCCNC               CCC[NH] + [CH3]            338.8
hydroxymethyl    CNCCO               [CH3] + [NH]CCO            341.6
methylthio       CNCSC               [CH3] + CSC[NH]            344.0
acetoxy          CNCOC(C)=O          [CH3] + CC(=O)OC[NH]       359.6
bromo            CNCBr               [CH3] + [NH]CBr            363.9
cyano            CNCC#N              [CH3] + N#CC[NH]           354.0
nitro            CNC[N+](=O)[O-]     [CH3] + [NH]C[N+](=O)[O-]  356.1
amino            CNCN                [CH3] + [NH]CN             337.8
carboxy          CNCC(=O)O           [CH3] + [NH]CC(=O)O        342.4
trifluoromethyl  CNCC(F)(F)F         [CH3] + [NH]CC(F)(F)F      347.3
ethynyl          C#CCNC              C#CC[NH] + [CH3]           347.2
methoxycarbonyl  CNCC(=O)OC          [CH3] + COC(=O)C[NH]       342.4
H                dimethylamine, CNC  [CH3] + C[NH]              339.8
benzyl           CNCCc1ccccc1        [CH3] + [NH]CCc1ccccc1     343.8
tert-butyl       CNCC(C)(C)C         [CH3] + CC(C)(C)C[NH]      336.1
mercapto         CNCS                [CH3] + [NH]CS             345.6
phenyl           CNCc1ccccc1         [CH3] + [NH]Cc1ccccc1      343.0
acetamido        CNCNC(C)=O          [CH3] + CC(=O)NC[NH]       343.5
dimethylamino    CNCN(C)C            [CH3] + CN(C)C[NH]         341.7
vinyl            C=CCNC              C=CC[NH] + [CH3]           342.8
methylsulfonyl   CNCS(C)(=O)=O       [CH3] + CS(=O)(=O)C[NH]    347.6
cyclopropyl      CNCC1CC1            [CH3] + [NH]CC1CC1         341.0
aminomethyl      CNCCN               [CH3] + [NH]CCN            338.4
formyl           CNCC=O              [CH3] + [NH]CC=O           341.3
methoxy          CNCOC               [CH3] + COC[NH]            347.8
acetyl           CNCC(C)=O           [CH3] + CC(=O)C[NH]        340.6

**Deprotonation enthalpy**

substituent       molecule                   product                       deprotonation enthalpy (kJ/mol)
formyl            Nc1ccc(C(O)CC=O)cc1        Nc1ccc(C([O-])CC=O)cc1        1512.2
methyl            CCC(O)c1ccc(N)cc1          CCC([O-])c1ccc(N)cc1          1546.4
H                 CC(O)c1ccc(N)cc1           CC([O-])c1ccc(N)cc1           1552.6
trifluoromethoxy  Nc1ccc(C(O)COC(F)(F)F)cc1  Nc1ccc(C([O-])COC(F)(F)F)cc1  1504.8
2-thienyl         Nc1ccc(C(O)Cc2cccs2)cc1    Nc1ccc(C([O-])Cc2cccs2)cc1    1517.1
allyl             C=CCCC(O)c1ccc(N)cc1       C=CCCC([O-])c1ccc(N)cc1       1541.3